**Reaction enthalpies from bond strengths, calculated (gas phase, 298.15 K, bond dissociation enthalpies in kJ/mol, machine-learned potential, ±2 kJ/mol)**

CN(C)c1nnn[nH]1 + methane, C → Cc1nnn[nH]1 + dimethylamine, CNC: ΔH 13.8 kJ/mol
  broken: C-N in CN(C)c1nnn[nH]1 450.5, C-H in methane, C 438.0
  formed: C-C in Cc1nnn[nH]1 482.1, N-H in dimethylamine, CNC 392.6

CN(C)c1nsc(OC(N)=O)n1 + chloromethane, CCl → COC(N)=O + CN(C)c1nsc(Cl)n1: ΔH 18.8 kJ/mol
  broken: O-C in CN(C)c1nsc(OC(N)=O)n1 427.7, C-Cl in chloromethane, CCl 349.7
  formed: O-C in COC(N)=O 365.0, C-Cl in CN(C)c1nsc(Cl)n1 393.6